Geometry of CN(CC(=O)c1cccnc1)c1cnc2cccnc2c1, C16H14N4O (calculated, gas phase, Å, at the energy minimum)

35
C16H14N4O
C 3.19 -0.66 -0.15
N 1.96 -0.26 0.51
C 1.53 1.08 0.27
C 0.86 1.27 -1.09
O 0.86 0.37 -1.90
C 0.24 2.59 -1.40
C -0.42 2.76 -2.62
C -0.99 3.98 -2.90
C -0.88 5.00 -1.95
N -0.25 4.87 -0.79
C 0.30 3.68 -0.53
C 0.99 -1.22 0.75
C 1.35 -2.61 0.77
N 0.53 -3.59 1.05
C -0.76 -3.28 1.35
C -1.67 -4.31 1.66
C -2.97 -3.97 1.95
C -3.34 -2.61 1.90
N -2.53 -1.62 1.61
C -1.23 -1.95 1.33
C -0.33 -0.91 1.02
H 3.80 0.23 -0.30
H 3.77 -1.34 0.48
H 3.01 -1.12 -1.12
H 2.39 1.75 0.33
H 0.85 1.41 1.06
H -0.47 1.93 -3.31
H -1.52 4.16 -3.82
H -1.32 5.97 -2.14
H 0.80 3.60 0.43
H 2.36 -2.90 0.54
H -1.32 -5.33 1.68
H -3.71 -4.72 2.20
H -4.37 -2.33 2.12
H -0.72 0.09 1.01

Rotational constants (GHz): 0.576, 0.168, 0.141